Tautomeric equilibria (calculated, isolated molecules, 298.15 K, ±1.7 to 4 kJ/mol):

tautomer A: tautomer B; ΔH (A to B) (kJ/mol); ΔG (A to B) (kJ/mol)
C=CC1SC1(OC)OCCc1cc(S(=O)(=O)C[N+](=O)[O-])ccn1: C=CC1SC1(OC)OCC=C1C=C(S(=O)(=O)C[N+](=O)[O-])C=CN1; 99.2; 94.8
C=CC1SC1(OC)OCCc1cc(S(=O)(=O)C[N+](=O)[O-])ccn1: C=CC1SC1(OC)OCC=C1C=C(S(=O)(=O)C=[N+]([O-])O)C=CN1; 142.6; 140.9
C=CC1SC1(OC)OCCc1cc(S(=O)(=O)C[N+](=O)[O-])ccn1: C=CC1SC1(OC)OCCc1cc(S(=O)(=O)C=[N+]([O-])O)ccn1; 67.5; 69.8
C=CCC(=NO)c1ccc(OC)o1: C=CCC(N=O)c1ccc(OC)o1; 82.8; 79.4
C=CCC(=O)CC(=O)C1NC2CCSCC2CS1: CCC=C(O)C=C(O)C1=NC2CCSCC2CS1; 12.6; 14.2
C=CCC(=O)CC(=O)C1NC2CCSCC2CS1: CCCC(=O)C=C(O)C1=NC2CCSCC2CS1; -52.2; -50.3
C=CCC(=O)CC(=O)C1NC2CCSCC2CS1: C=CCC(=O)C=C(O)C1NC2CCSCC2CS1; 5.8; 9.1
C=CCC(=O)NC(Sc1cccc(C#N)c1)c1nc(Cl)ns1: C=CC=C(O)NC(Sc1cccc(C#N)c1)c1nc(Cl)ns1; 94.2; 95.7
C=CCC(=O)NC(Sc1cccc(C#N)c1)c1nc(Cl)ns1: C=CCC(O)=NC(Sc1cccc(C#N)c1)c1nc(Cl)ns1; 51.5; 51.5
C=CCC(=O)OC(=O)c1nnc(N)c(Br)c1[N+](=O)[O-]: C=CC=C(O)OC(=O)c1n[nH]c(=N)c(Br)c1[N+](=O)[O-]; 97.6; 99.6
C=CCC(=O)OC(=O)c1nnc(N)c(Br)c1[N+](=O)[O-]: C=CCC(=O)OC(O)=C1N=NC(=N)C(Br)=C1[N+](=O)[O-]; 125.4; 128.3
C=CCC(=O)OC(=O)c1nnc(N)c(Br)c1[N+](=O)[O-]: C=CCC(=O)OC(=O)C1N=NC(=N)C(Br)=C1[N+](=O)[O-]; 138.3; 139.5
C=CCC(=O)OC(=O)c1nnc(N)c(Br)c1[N+](=O)[O-]: C=CC=C(O)OC(O)=C1N=NC(=N)C(Br)=C1[N+](=O)[O-]; 195.5; 201.6
C=CCC(=O)c1ccncc1C(=O)OC: C=CC=C(O)c1ccncc1C(=O)OC; 10.2; 13.9
C=CCC(=O)c1ccncc1C(=O)OC: CC=CC(=O)c1ccncc1C(=O)OC; -19.4; -19.6
C=CCOc1cccc(CC2CCCCC2)n1: C=CCOC1=CC=CC(=CC2CCCCC2)N1; 131.2; 129.1
C=CCOc1cn[nH]n1: C=CCOc1cnn[nH]1; 26.0; 24.9
C=CCOc1cn[nH]n1: C=CCOc1c[nH]nn1; 17.6; 17.5